## Vibrations of O=C1N[C@H](O)[C@@H]1c1ccco1, C7H7NO3 (calculated, isolated molecules, harmonic)

Frequencies (harmonic, cm-1): 60, 89, 94, 151, 287, 290, 411, 427, 488, 521, 539, 607, 622, 710, 748, 761, 808, 840, 883, 890, 898, 931, 965, 1001, 1033, 1098, 1143, 1154, 1180, 1195, 1221, 1270, 1293, 1308, 1349, 1392, 1421, 1469, 1554, 1653, 1866, 3110, 3121, 3262, 3272, 3295, 3619, 3779
Zero-point energy: 3.724 eV
Entropy at 298.15 K (vibrations below 60 cm^-1 counted as 60): 398.3 J/(mol K)
Rotational constants (GHz): 1.998, 0.896, 0.752